Calculated effects of one substituent (gas phase, 298.15 K, from a machine-learned potential, ±2 kJ/mol)

Bond dissociation enthalpy:

substituent	molecule	product	bond dissociation enthalpy (kJ/mol)
hydroxy	Nc1ccncc1O	Nc1ccn[c]c1O + [H]	445
aminomethyl	NCc1cnccc1N	NCc1[c]nccc1N + [H]	447
vinyl	C=Cc1cnccc1N	C=Cc1[c]nccc1N + [H]	447
ethynyl	C#Cc1cnccc1N	C#Cc1[c]nccc1N + [H]	452
cyano	N#Cc1cnccc1N	N#Cc1[c]nccc1N + [H]	453

substituent	molecule	product	bond dissociation enthalpy (kJ/mol)
methylthio	CSCC(C)(C)SC	CSC[C](C)SC + [CH3]	336
mercapto	CSCC(C)(C)S	CSC[C](C)S + [CH3]	341
cyclopropyl	CSCC(C)(C)C1CC1	CSC[C](C)C1CC1 + [CH3]	344
isopropyl	CSCC(C)(C)C(C)C	CSC[C](C)C(C)C + [CH3]	352
bromo	CSCC(C)(C)Br	CSC[C](C)Br + [CH3]	364

Deprotonation enthalpy:

substituent	molecule	product	deprotonation enthalpy (kJ/mol)
formyl	CS(=O)(=O)c1cccc(S(=O)(=O)NCC=O)c1	CS(=O)(=O)c1cccc(S(=O)(=O)[N-]CC=O)c1	1376
acetyl	CC(=O)CNS(=O)(=O)c1cccc(S(C)(=O)=O)c1	CC(=O)C[N-]S(=O)(=O)c1cccc(S(C)(=O)=O)c1	1383
methylthio	CSCNS(=O)(=O)c1cccc(S(C)(=O)=O)c1	CSC[N-]S(=O)(=O)c1cccc(S(C)(=O)=O)c1	1384
ethyl	CCCNS(=O)(=O)c1cccc(S(C)(=O)=O)c1	CCC[N-]S(=O)(=O)c1cccc(S(C)(=O)=O)c1	1403
cyclopropyl	CS(=O)(=O)c1cccc(S(=O)(=O)NCC2CC2)c1	CS(=O)(=O)c1cccc(S(=O)(=O)[N-]CC2CC2)c1	1403